Electron affinities of radicals (calculated, gas phase, 298.15 K, ±0.5 kcal/mol)

radical: anion | electron affinity (kcal/mol)
CN(CC(N)=O)C(=O)[CH]O: CN(CC(N)=O)C(=O)[CH-]O | 37.7
N#CCC(=O)NC[NH]: N#CCC(=O)NC[NH-] | 40.5
CN([CH]C(N)=O)C(=O)CO: CN([CH-]C(N)=O)C(=O)CO | 48.1
O=C[CH]NS(=O)(=O)c1cccc(C=O)c1: O=C[CH-]NS(=O)(=O)c1cccc(C=O)c1 | 61.0
N#C[CH]C(=O)NCN: N#C[CH-]C(=O)NCN | 63.8
Cc1cncc(C)c1[O]: Cc1cncc(C)c1[O-] | 64.8
N#CCC(=O)[N]CN: N#CCC(=O)[N-]CN | 78.7
CN(CC([NH])=O)C(=O)CO: CN(CC([NH-])=O)C(=O)CO | 80.7
O=CC[N]S(=O)(=O)c1cccc(C=O)c1: O=CC[N-]S(=O)(=O)c1cccc(C=O)c1 | 88.2